## Bond strengths (calculated, gas phase, 298.15 K, ±2 kJ/mol)

### CN(C)c1cc(F)no1

bond: radicals formed, bond dissociation enthalpy (kJ/mol)
- C-N: [CH3] + C[N]c1cc(F)no1, 292
- C-H: [CH2]N(C)c1cc(F)no1 + [H], 388
- C-N: C[N]C + Fc1c[c]on1, 448
- C-H: CN(C)c1[c]c(F)no1 + [H], 514
- C-F: CN(C)c1c[c]no1 + [F], 533

### COC(=O)c1cc(C(=O)O)no1

- C-O: [CH3] + [O]C(=O)c1cc(C(=O)O)no1, 380
- C-H: [CH2]OC(=O)c1cc(C(=O)O)no1 + [H], 417
- C-O: C[O] + O=[C]c1cc(C(=O)O)no1, 425
- C-C: COC(=O)c1c[c]no1 + O=[C]O, 447
- C-O: COC(=O)c1cc([C]=O)no1 + [OH], 459
- C-C: CO[C]=O + O=C(O)c1c[c]on1, 462
- O-H: COC(=O)c1cc(C([O])=O)no1 + [H], 467
- C-H: COC(=O)c1[c]c(C(=O)O)no1 + [H], 519

### COC(=O)c1cc(C(C)(C)C)no1

- C-C: COC(=O)c1cc([C](C)C)no1 + [CH3], 326
- C-O: [CH3] + CC(C)(C)c1cc(C([O])=O)on1, 376
- C-H: [CH2]OC(=O)c1cc(C(C)(C)C)no1 + [H], 417
- C-O: C[O] + CC(C)(C)c1cc([C]=O)on1, 423
- C-H: [CH2]C(C)(C)c1cc(C(=O)OC)on1 + [H], 431
- C-C: COC(=O)c1c[c]no1 + C[C](C)C, 448
- C-C: CO[C]=O + CC(C)(C)c1c[c]on1, 460
- C-H: COC(=O)c1[c]c(C(C)(C)C)no1 + [H], 509

### COC(=O)c1cc(C(C)C)on1

- C-C: C[CH]c1cc(C(=O)OC)no1 + [CH3], 321
- C-H: COC(=O)c1cc([C](C)C)on1 + [H], 355
- C-O: [CH3] + CC(C)c1cc(C([O])=O)no1, 374
- C-H: [CH2]OC(=O)c1cc(C(C)C)on1 + [H], 416
- C-O: C[O] + CC(C)c1cc([C]=O)no1, 421
- C-H: [CH2]C(C)c1cc(C(=O)OC)no1 + [H], 431
- C-C: CO[C]=O + CC(C)c1c[c]no1, 453
- C-C: COC(=O)c1c[c]on1 + C[CH]C, 466
- C-H: COC(=O)c1[c]c(C(C)C)on1 + [H], 513